## Bonds broken and formed, calculated (isolated molecules, 298.15 K, bond dissociation enthalpies in kJ/mol, machine-learned potential, ±2 kJ/mol)

COC1CCCCC1C(C)(C)C + hydrogen sulfide (S) → methanethiol (CS) + CC(C)(C)C1CCCCC1O
Broken: C-O in COC1CCCCC1C(C)(C)C 344.6, S-H in hydrogen sulfide (S) 380.5
Formed: C-S in methanethiol (CS) 311.1, O-H in CC(C)(C)C1CCCCC1O 436.2
ΔH = 725.1 - 747.3 = -22.2 kJ/mol

CC(=O)OCNC(=O)C(N)OC(C)=O + chloromethane (CCl) → methyl acetate (COC(C)=O) + CC(=O)OC(N)C(=O)NCCl
Broken: O-C in CC(=O)OCNC(=O)C(N)OC(C)=O 347.8, C-Cl in chloromethane (CCl) 349.7
Formed: O-C in methyl acetate (COC(C)=O) 364.8, C-Cl in CC(=O)OC(N)C(=O)NCCl 318.9
ΔH = 697.5 - 683.7 = 13.8 kJ/mol